## Dissociation curves (computed, isolated molecules, molecules kept rigid in the shapes that they have in contact, zero with the same shapes far apart, ±0.1 kcal/mol)

### hydrogen bromide (Br) and OC=O, Br···O

{"distance_angstrom": 2.94, "interaction_energy_kcal_per_mol": -1.7}
{"distance_angstrom": 3.14, "interaction_energy_kcal_per_mol": -4.3}
{"distance_angstrom": 3.34, "interaction_energy_kcal_per_mol": -4.9}
{"distance_angstrom": 3.54, "interaction_energy_kcal_per_mol": -4.5}
{"distance_angstrom": 3.74, "interaction_energy_kcal_per_mol": -3.9}
{"distance_angstrom": 4.04, "interaction_energy_kcal_per_mol": -2.9}
{"distance_angstrom": 4.34, "interaction_energy_kcal_per_mol": -2.1}
{"distance_angstrom": 4.84, "interaction_energy_kcal_per_mol": -1.2}
{"distance_angstrom": 5.34, "interaction_energy_kcal_per_mol": -0.7}
{"distance_angstrom": 6.34, "interaction_energy_kcal_per_mol": -0.3}
{"distance_angstrom": 7.34, "interaction_energy_kcal_per_mol": -0.1}
{"distance_angstrom": 9.34, "interaction_energy_kcal_per_mol": 0.0}

### 2-pyridone (O=c1cccc[nH]1) and methylphosphine (CP), H···P

{"distance_angstrom": 2.14, "interaction_energy_kcal_per_mol": -3.8}
{"distance_angstrom": 2.34, "interaction_energy_kcal_per_mol": -6.5}
{"distance_angstrom": 2.54, "interaction_energy_kcal_per_mol": -7.1}
{"distance_angstrom": 2.74, "interaction_energy_kcal_per_mol": -6.7}
{"distance_angstrom": 2.94, "interaction_energy_kcal_per_mol": -5.9}
{"distance_angstrom": 3.24, "interaction_energy_kcal_per_mol": -4.6}
{"distance_angstrom": 3.54, "interaction_energy_kcal_per_mol": -3.4}
{"distance_angstrom": 4.04, "interaction_energy_kcal_per_mol": -2.0}
{"distance_angstrom": 4.54, "interaction_energy_kcal_per_mol": -1.2}
{"distance_angstrom": 5.54, "interaction_energy_kcal_per_mol": -0.5}
{"distance_angstrom": 6.54, "interaction_energy_kcal_per_mol": -0.2}
{"distance_angstrom": 8.54, "interaction_energy_kcal_per_mol": 0.0}

### CCN=C=O and chloromethane (CCl), C···Cl

{"distance_angstrom": 2.96, "interaction_energy_kcal_per_mol": -2.3}
{"distance_angstrom": 3.16, "interaction_energy_kcal_per_mol": -4.0}
{"distance_angstrom": 3.36, "interaction_energy_kcal_per_mol": -4.4}
{"distance_angstrom": 3.56, "interaction_energy_kcal_per_mol": -4.1}
{"distance_angstrom": 3.76, "interaction_energy_kcal_per_mol": -3.7}
{"distance_angstrom": 4.06, "interaction_energy_kcal_per_mol": -2.9}
{"distance_angstrom": 4.36, "interaction_energy_kcal_per_mol": -2.3}
{"distance_angstrom": 4.86, "interaction_energy_kcal_per_mol": -1.5}
{"distance_angstrom": 5.36, "interaction_energy_kcal_per_mol": -1.0}
{"distance_angstrom": 6.36, "interaction_energy_kcal_per_mol": -0.5}
{"distance_angstrom": 7.36, "interaction_energy_kcal_per_mol": -0.3}
{"distance_angstrom": 9.36, "interaction_energy_kcal_per_mol": -0.1}